Vibrations of N#C[C@@H]1CCS[C@H]2NCN[C@@H]2[C@@H](CC(=O)Nc2ccccc2)C1, C17H22N4OS (calculated, isolated molecules, harmonic)

Frequencies (harmonic, cm-1): 24, 31, 44, 61, 72, 90, 110, 117, 124, 151, 158, 207, 219, 234, 237, 264, 279, 297, 327, 344, 358, 389, 410, 414, 444, 467, 512, 517, 544, 566, 575, 586, 610, 624, 641, 678, 699, 706, 736, 767, 769, 782, 834, 855, 858, 863, 878, 895, 927, 937, 964, 978, 981, 986, 989, 1004, 1009, 1016, 1020, 1036, 1052, 1070, 1098, 1110, 1112, 1129, 1135, 1160, 1166, 1171, 1173, 1194, 1202, 1225, 1229, 1238, 1249, 1265, 1284, 1296, 1301, 1312, 1326, 1336, 1346, 1350, 1356, 1360, 1365, 1386, 1389, 1403, 1426, 1433, 1468, 1475, 1484, 1493, 1494, 1511, 1536, 1536, 1577, 1648, 1653, 1744, 2281, 3008, 3015, 3026, 3033, 3040, 3045, 3060, 3064, 3072, 3094, 3111, 3113, 3118, 3118, 3173, 3185, 3196, 3208, 3253, 3483, 3556, 3597
Zero-point energy: 10.311 eV
Entropy at 298.15 K (vibrations below 60 cm^-1 counted as 60): 623.1 J/(mol K)
Rotational constants (GHz): 0.497, 0.125, 0.106